(LiI)24 clusters by shape (±0.4 kcal/mol), calculated

shape,neighbours per atom,length × width × height (Å),energy above the lowest of the shapes tried (kcal/mol)
block of 3 × 4 × 4 atoms,4.3,9.0 × 9.0 × 6.2,2.2
block of 2 × 4 × 6 atoms,4.2,14.2 × 9.1 × 3.3,0.0
stack of 6 rings of 8 atoms,3.7,14.4 × 7.2 × 7.2,44.1
stack of 4 rings of 12 atoms,3.5,10.9 × 10.9 × 8.8,71.4
stack of 8 rings of 6 atoms,3.8,19.8 × 6.1 × 5.3,22.6

Lowest (Å):
Li (0.32, 0.18, 0.09); I (-0.32, -0.32, 2.65); Li (0.22, -0.10, 5.45); I (-0.25, -0.44, 8.23); Li (0.22, -0.07, 11.04); I (-0.22, -0.14, 13.80); I (-0.29, 2.77, -0.32); Li (0.10, 2.58, 2.57); I (-0.31, 2.62, 5.44); Li (0.20, 2.46, 8.17); I (-0.26, 2.70, 10.90); Li (0.23, 2.59, 13.65); Li (0.27, 5.58, -0.05); I (-0.24, 5.48, 2.70); Li (0.21, 5.71, 5.43); I (-0.30, 5.55, 8.16); Li (0.09, 5.59, 11.03); I (-0.31, 5.40, 13.92); I (-0.17, 8.32, -0.20); Li (0.26, 8.24, 2.56); I (-0.21, 8.61, 5.37); Li (0.24, 8.27, 8.16); I (-0.31, 8.50, 10.96); Li (0.33, 7.99, 13.52); I (2.92, -0.14, -0.20); Li (2.48, -0.07, 2.56); I (2.94, -0.45, 5.37); Li (2.47, -0.12, 8.15); I (3.01, -0.35, 10.95); Li (2.37, 0.15, 13.51); Li (2.49, 2.60, -0.05); I (2.98, 2.69, 2.70); Li (2.51, 2.45, 5.43); I (3.02, 2.60, 8.16); Li (2.61, 2.56, 11.03); I (3.01, 2.74, 13.92); I (3.04, 5.41, -0.31); Li (2.64, 5.59, 2.59); I (3.03, 5.54, 5.45); Li (2.52, 5.71, 8.18); I (2.97, 5.46, 10.91); Li (2.47, 5.56, 13.66); Li (2.43, 8.00, 0.10); I (3.06, 8.50, 2.67); Li (2.50, 8.27, 5.46); I (2.96, 8.60, 8.24); Li (2.49, 8.22, 11.05); I (2.92, 8.29, 13.81)